**Bond strengths, calculated (gas phase, 298.15 K, ±1.8 kJ/mol)**

C=C(Br)C1CO1

bond: radicals formed, bond dissociation enthalpy (kJ/mol)
- C-Br: C=[C]C1CO1 + [Br], 332
- C-C: C=[C]Br + [CH]1CO1, 443
- C-H: [CH]=C(Br)C1CO1 + [H], 468
- C-H: C=C(Br)[C]1CO1 + [H], 402
- C-H: C=C(Br)C1[CH]O1 + [H], 438

NC(=O)C(Cl)CO

- C-N: [NH2] + O=[C]C(Cl)CO, 429
- C-C: N[C]=O + OC[CH]Cl, 363
- C-Cl: NC(=O)[CH]CO + [Cl], 334
- C-C: NC(=O)[CH]Cl + [CH2]O, 346
- C-O: [CH2]C(Cl)C(N)=O + [OH], 406
- N-H: [NH]C(=O)C(Cl)CO + [H], 481
- C-H: NC(=O)[C](Cl)CO + [H], 386
- C-H: NC(=O)C(Cl)[CH]O + [H], 397
- O-H: NC(=O)C(Cl)C[O] + [H], 453